Molecules relaxed and distorted: calculated positions (Å); atoms in the order of the SMILES, hydrogens last

**C#CCCN(C)/C=C\C(=C)C**

1.83 eV higher:
atom x y z
C1 -2.17 -3.40 -3.15
C2 -1.79 -2.71 -2.20
C3 -1.21 -1.78 -1.26
C4 -0.69 -0.51 -1.87
N5 -0.05 0.40 -0.96
C6 -0.99 1.25 -0.28
C7 1.24 0.21 -0.55
C8 1.88 0.53 0.62
C9 1.23 0.95 1.99
C10 0.19 0.24 2.44
C11 1.89 1.99 2.54
H12 -2.59 -4.08 -3.86
H13 -0.49 -2.18 -0.72
H14 -1.98 -1.47 -0.59
H15 -1.41 -0.07 -2.50
H16 0.14 -0.90 -2.59
H17 -1.45 0.69 0.51
H18 -0.53 2.10 0.16
H19 -1.76 1.61 -1.01
H20 1.80 -0.29 -1.30
H21 2.87 0.45 0.63
H22 -0.24 -0.59 1.99
H23 -0.11 0.57 3.42
H24 1.79 3.06 2.13
H25 1.48 2.24 3.54
H26 2.94 1.84 2.77

Relaxed:
atom x y z
C1 -2.22 -3.44 -3.09
C2 -1.78 -2.71 -2.23
C3 -1.23 -1.79 -1.25
C4 -0.62 -0.55 -1.92
N5 -0.07 0.39 -0.97
C6 -0.99 1.24 -0.26
C7 1.22 0.18 -0.54
C8 1.82 0.50 0.63
C9 1.23 0.92 1.91
C10 0.19 0.27 2.46
C11 1.90 2.06 2.60
H12 -2.61 -4.09 -3.83
H13 -0.46 -2.29 -0.66
H14 -2.02 -1.48 -0.56
H15 -1.39 -0.04 -2.51
H16 0.17 -0.86 -2.60
H17 -1.49 0.76 0.59
H18 -0.45 2.10 0.13
H19 -1.75 1.58 -0.96
H20 1.85 -0.25 -1.32
H21 2.90 0.42 0.63
H22 -0.25 -0.59 1.99
H23 -0.21 0.58 3.42
H24 1.80 2.98 2.02
H25 1.49 2.23 3.60
H26 2.97 1.87 2.70

**C/N=C(\COC(F)(F)F)N(C)C**

2.44 eV higher:
atom x y z
C1 2.46 0.19 0.60
N2 1.70 0.71 -0.35
C3 0.48 0.06 -0.52
C4 0.05 -1.06 0.34
O5 -0.47 -0.54 1.56
C6 -0.86 -1.39 2.45
F7 -1.85 -2.26 2.07
F8 0.11 -2.23 2.85
F9 -1.41 -0.84 3.50
N10 -0.46 0.61 -1.52
C11 -1.82 0.60 -1.05
C12 -0.04 1.69 -2.31
H13 2.14 0.06 1.53
H14 3.02 -0.77 0.19
H15 3.36 0.99 0.65
H16 0.85 -1.58 0.61
H17 -0.66 -1.60 -0.18
H18 -2.11 -0.28 -0.40
H19 -2.05 1.56 -0.54
H20 -2.42 0.66 -1.94
H21 0.13 2.56 -1.68
H22 -0.73 1.81 -3.07
H23 0.91 1.40 -2.63

Relaxed:
atom x y z
C1 2.57 0.17 0.55
N2 1.60 0.69 -0.40
C3 0.45 0.14 -0.48
C4 0.02 -1.04 0.37
O5 -0.54 -0.52 1.59
C6 -0.92 -1.45 2.47
F7 -1.85 -2.28 1.97
F8 0.10 -2.22 2.87
F9 -1.42 -0.85 3.53
N10 -0.45 0.54 -1.44
C11 -1.85 0.64 -1.08
C12 -0.01 1.64 -2.29
H13 2.15 -0.04 1.53
H14 3.03 -0.75 0.17
H15 3.36 0.90 0.67
H16 0.88 -1.66 0.60
H17 -0.73 -1.64 -0.15
H18 -2.17 -0.21 -0.47
H19 -2.06 1.55 -0.52
H20 -2.46 0.64 -1.99
H21 0.07 2.57 -1.73
H22 -0.74 1.76 -3.09
H23 0.96 1.41 -2.70